## Vibrations of SCCc1cccc(-c2ccccc2)c1, C14H14S (calculated, isolated molecules, harmonic)

Vibrational wavenumbers, cm⁻¹: 24, 44, 69, 96, 105, 159, 223, 245, 266, 293, 341, 379, 401, 413, 462, 521, 540, 622, 626, 633, 680, 710, 716, 722, 762, 774, 816, 859, 867, 912, 922, 939, 954, 989, 994, 1002, 1005, 1015, 1019, 1037, 1048, 1073, 1101, 1111, 1168, 1173, 1188, 1202, 1216, 1241, 1294, 1312, 1324, 1333, 1347, 1358, 1367, 1456, 1474, 1484, 1490, 1518, 1541, 1622, 1635, 1650, 1656, 2698, 3034, 3060, 3093, 3116, 3169, 3174, 3178, 3181, 3185, 3191, 3199, 3201, 3209
Zero-point energy: 623.4 kJ/mol
Entropy at 298.15 K (vibrations below 60 cm^-1 counted as 60): 483.5 J/(mol K)
Rotational constants (GHz): 0.952, 0.283, 0.249